Conformers of CC(C)[C@@H](O)/C=C/C(=O)P(C)C, calculated (isolated molecules, atoms numbered as in the SMILES, hydrogens last, machine-learned potential, ±0.1 kcal/mol):

conformer  shape                                                                                         energy above the lowest (kcal/mol)
1          C1-C2-C4-O5 -180°; C2-C4-O5-H21 177°; C2-C4-C6-C7 124°; C6-C7-C8-O9 -164°; C7-C8-P10-C11 70°  0.00
2          C1-C2-C4-O5 -60°; C2-C4-O5-H21 65°; C2-C4-C6-C7 -131°; C6-C7-C8-O9 165°; C7-C8-P10-C11 -73°   0.63
3          C1-C2-C4-O5 57°; C2-C4-O5-H21 175°; C2-C4-C6-C7 123°; C6-C7-C8-O9 -7°; C7-C8-P10-C11 -59°     0.71
4          C1-C2-C4-O5 -60°; C2-C4-O5-H21 -171°; C2-C4-C6-C7 -114°; C6-C7-C8-O9 -6°; C7-C8-P10-C11 -61°  0.72
5          C1-C2-C4-O5 174°; C2-C4-O5-H21 -58°; C2-C4-C6-C7 -121°; C6-C7-C8-O9 166°; C7-C8-P10-C11 -73°  0.86